# Calculated enthalpies of homolysis (gas phase, 298.15 K, some bonds left out, machine-learned potential, ±0.02 eV)

## c1noc2c1CCC2

bond,radicals formed,enthalpy of homolysis (eV)
C-H,[CH]1CCc2cnoc21 + [H] (hydrogen atom),3.724
C-H,[CH]1CCc2oncc21 + [H] (hydrogen atom),3.913
C-H,[CH]1Cc2cnoc2C1 + [H] (hydrogen atom),4.214
C-H,[c]1noc2c1CCC2 + [H] (hydrogen atom),5.028

## c1ccc(-c2ccnc(C3CC3)c2)cc1

bond,radicals formed,enthalpy of homolysis (eV)
C-H,c1ccc(-c2ccnc([C]3CC3)c2)cc1 + [H] (hydrogen atom),4.399
C-H,[c]1cc(-c2ccccc2)cc(C2CC2)n1 + [H] (hydrogen atom),4.642
C-H,[CH]1CC1c1cc(-c2ccccc2)ccn1 + [H] (hydrogen atom),4.774
C-C,[c]1cc(-c2ccccc2)ccn1 + [CH]1CC1,4.816
C-H,[c]1ccccc1-c1ccnc(C2CC2)c1 + [H] (hydrogen atom),4.882
C-H,[c]1cccc(-c2ccnc(C3CC3)c2)c1 + [H] (hydrogen atom),4.886
C-H,[c]1c(-c2ccccc2)ccnc1C1CC1 + [H] (hydrogen atom),4.893
C-H,[c]1ccc(-c2ccnc(C3CC3)c2)cc1 + [H] (hydrogen atom),4.900
C-H,[c]1cnc(C2CC2)cc1-c1ccccc1 + [H] (hydrogen atom),4.928
C-C,[c]1ccccc1 (phenyl radical) + [c]1ccnc(C2CC2)c1,5.100

## NCC1CCC(=O)O1

bond,radicals formed,enthalpy of homolysis (eV)
C-C,[CH2]N + O=C1CC[CH]O1,3.607
C-N,[NH2] (amino radical) + [CH2]C1CCC(=O)O1,3.810
C-H,N[CH]C1CCC(=O)O1 + [H] (hydrogen atom),3.991
C-H,NCC1C[CH]C(=O)O1 + [H] (hydrogen atom),4.103
C-H,NC[C]1CCC(=O)O1 + [H] (hydrogen atom),4.206
C-H,NCC1[CH]CC(=O)O1 + [H] (hydrogen atom),4.295
N-H,[NH]CC1CCC(=O)O1 + [H] (hydrogen atom),4.378

## CS(=O)C(C)(N)C#N

bond,radicals formed,enthalpy of homolysis (eV)
C-S,C[S]=O + C[C](N)C#N,1.651
C-S,[CH3] (methyl radical) + CC(N)(C#N)[S]=O,2.468
C-C,CS(=O)[C](N)C#N + [CH3] (methyl radical),3.253
C-N,C[C](C#N)S(C)=O + [NH2] (amino radical),3.461
C-H,[CH2]S(=O)C(C)(N)C#N + [H] (hydrogen atom),4.345
C-H,[CH2]C(N)(C#N)S(C)=O + [H] (hydrogen atom),4.471
C-C,C[C](N)S(C)=O + [C]#N,4.667